Computed reaction energies (isolated molecules, 298.15 K, from a machine-learned potential, ±0.5 kcal/mol)

| reaction | type | reaction enthalpy (kcal/mol) | ΔG (kcal/mol) |
| --- | --- | --- | --- |
| CN(C)CS + ClCl -> CN(CS)CCl + Cl | chlorination of a saturated carbon | -32.5 | -32.2 |
| CN(C)CS + ClCl -> CN(C)C(S)Cl + Cl | chlorination of a saturated carbon | -30.7 | -30.2 |
| CP(C)CS + ClCl -> CP(C)C(S)Cl + Cl | chlorination of a saturated carbon | -27.9 | -27.1 |
| CP(C)CS + ClCl -> CP(CS)CCl + Cl | chlorination of a saturated carbon | -27.5 | -26.7 |
| CS + ClCl -> SCCl + Cl | chlorination of a saturated carbon | -26.4 | -26.0 |
| CS(=O)CS + ClCl -> O=S(CS)CCl + Cl | chlorination of a saturated carbon | -23.7 | -23.6 |
| CS(=O)CS + ClCl -> CS(=O)C(S)Cl + Cl | chlorination of a saturated carbon | -25.5 | -24.9 |
| CSCS + OO -> CS(=O)CS + O | oxidation of the sulfur atom with hydrogen peroxide | -53.2 | -51.3 |
| CSCS + ClCl -> CSC(S)Cl + Cl | chlorination of a saturated carbon | -26.4 | -25.9 |
| CSCS + ClCl -> SCSCCl + Cl | chlorination of a saturated carbon | -27.7 | -27.0 |
| C[Si](C)(C)CS + ClCl -> C[Si](C)(C)C(S)Cl + Cl | chlorination of a saturated carbon | -28.4 | -27.4 |
| C[Si](C)(C)CS + ClCl -> C[Si](C)(CS)CCl + Cl | chlorination of a saturated carbon | -26.1 | -25.2 |